# Conformers (calculated, gas phase, atoms numbered as in the SMILES, hydrogens last, ±0.1 kcal/mol)

## C=C(C)[C@H]1NC(=O)[C@H]1c1ccc(C(F)(F)F)cc1

conformer,shape,ΔE (kcal/mol)
1,C1-C2-C4-N5 -2°; C6-C8-C9-C10 -152°; C11-C12-C13-F14 -146°,0.00
2,C1-C2-C4-N5 -2°; C6-C8-C9-C10 29°; C11-C12-C13-F14 -113°,0.02
3,C1-C2-C4-N5 142°; C6-C8-C9-C10 164°; C11-C12-C13-F14 -178°,0.44
4,C1-C2-C4-N5 143°; C6-C8-C9-C10 164°; C11-C12-C13-F14 -153°,0.44
5,C1-C2-C4-N5 142°; C6-C8-C9-C10 164°; C11-C12-C13-F14 -136°,0.46

## N#Cc1ccc(BCC2CCC2)cc1

conformer,shape,ΔE (kcal/mol)
1,C5-C6-B7-C8 4°; C6-B7-C8-C9 -123°; B7-C8-C9-C10 72°,0.00
2,C5-C6-B7-C8 3°; C6-B7-C8-C9 165°; B7-C8-C9-C10 -67°,0.02
3,C5-C6-B7-C8 -180°; C6-B7-C8-C9 -99°; B7-C8-C9-C10 -171°,0.36
4,C5-C6-B7-C8 0°; C6-B7-C8-C9 180°; B7-C8-C9-C10 52°,1.82

## O=C(O)[C@H]1CC[C@H]1O

conformer,shape,ΔE (kcal/mol)
1,O1-C2-O3-H9 0°; O1-C2-C4-C5 -80°; C6-C7-O8-H16 59°; hydrogen bond O8-H···O1 2.05 Å,0.00
2,O1-C2-O3-H9 0°; O1-C2-C4-C5 -126°; C6-C7-O8-H16 154°; hydrogen bond O8-H···O1 2.10 Å,1.51
3,O1-C2-O3-H9 -2°; O1-C2-C4-C5 -5°; C6-C7-O8-H16 175°,2.01
4,O1-C2-O3-H9 -1°; O1-C2-C4-C5 -41°; C6-C7-O8-H16 76°; hydrogen bond O8-H···O1 2.07 Å,2.60
5,O1-C2-O3-H9 2°; O1-C2-C4-C5 175°; C6-C7-O8-H16 167°,2.87

## O=C(O)[C@H]1CC[C@@H]1O

conformer,shape,ΔE (kcal/mol)
1,O1-C2-O3-H9 0°; O1-C2-C4-C5 -116°; C6-C7-O8-H16 173°,0.00
2,O1-C2-O3-H9 -1°; O1-C2-C4-C5 -47°; C6-C7-O8-H16 -47°,0.41
3,O1-C2-O3-H9 1°; O1-C2-C4-C5 130°; C6-C7-O8-H16 -50°,1.08
4,O1-C2-O3-H9 0°; O1-C2-C4-C5 117°; C6-C7-O8-H16 90°,1.58
5,O1-C2-O3-H9 1°; O1-C2-C4-C5 -83°; C6-C7-O8-H16 72°,2.82

## O=C(N[C@]12CCCCC[C@H]1CCN2)c1cncc2ccccc12

conformer,shape,ΔE (kcal/mol)
1,O1-C2-N3-C4 -3°; C2-N3-C4-C5 -69°; O1-C2-C14-C15 136°; hydrogen bond N13-H···O1 2.19 Å,0.00
2,O1-C2-N3-C4 0°; C2-N3-C4-C5 -70°; O1-C2-C14-C15 -136°; hydrogen bond N13-H···O1 2.19 Å,0.04
3,O1-C2-N3-C4 -2°; C2-N3-C4-C5 -69°; O1-C2-C14-C15 45°; hydrogen bond N13-H···O1 2.18 Å,1.41
4,O1-C2-N3-C4 6°; C2-N3-C4-C5 69°; O1-C2-C14-C15 -137°,1.94

## O=C(N[C@]12CCCCC[C@@H]1CCN2)c1cncc2ccccc12

conformer,shape,ΔE (kcal/mol)
1,O1-C2-N3-C4 -1°; C2-N3-C4-C5 -70°; O1-C2-C14-C15 136°; hydrogen bond N13-H···O1 2.22 Å,0.00
2,O1-C2-N3-C4 1°; C2-N3-C4-C5 -69°; O1-C2-C14-C15 -136°; hydrogen bond N13-H···O1 2.25 Å,0.04
3,O1-C2-N3-C4 -1°; C2-N3-C4-C5 -69°; O1-C2-C14-C15 136°; hydrogen bond N13-H···O1 2.25 Å,0.52
4,O1-C2-N3-C4 -2°; C2-N3-C4-C5 -67°; O1-C2-C14-C15 44°; hydrogen bond N13-H···O1 2.28 Å,1.65
5,O1-C2-N3-C4 4°; C2-N3-C4-C5 -72°; O1-C2-C14-C15 -137°; hydrogen bond N13-H···O1 2.22 Å,1.84